# Computed isomers (isolated molecules, 298.15 K)

## C9H11N3O2S2 (±0.3 kcal/mol)

isomer	relative enthalpy (kcal/mol)
C#CNN([C@H]1Cc2sncc2S1)[C@H](O)OC	0.3
C#CNN([C@H](O)OC)[C@@H]1Cc2sncc2S1	0.0

## C5H11NO5S2 (±0.6 kcal/mol)

isomer	relative enthalpy (kcal/mol)
CC(=O)CNS(=O)(=O)CS(C)(=O)=O	13.6
CC(=O)CS(=O)(=O)NCS(C)(=O)=O	13.4
CS(=O)(=O)CNC(=O)CS(C)(=O)=O	0.0

## C10H11F2NO3 (±0.7 kcal/mol)

isomer	relative enthalpy (kcal/mol)
CC[C@H](C)Oc1ccc(F)c([N+](=O)[O-])c1F	83.2
O/N=C/[C@H](O)Cc1cccc(C(O)(F)F)c1	24.8
COC(=O)c1ncc(C(F)F)cc1CCO	1.6
COc1ccc(N[C@H](C(=O)O)C(F)F)cc1	0.0